Computed vibrations of CCC(=O)/N=C/C=O, C5H7NO2 (isolated molecules, harmonic):

Harmonic vibrations (cm^-1): 45, 57, 132, 140, 177, 216, 270, 330, 425, 544, 609, 656, 808, 846, 932, 1015, 1042, 1087, 1105, 1150, 1165, 1285, 1328, 1383, 1397, 1427, 1465, 1503, 1510, 1684, 1763, 1780, 2991, 3046, 3059, 3082, 3094, 3137, 3143
Zero-point energy: 3.151 eV
Entropy at 298.15 K (vibrations below 60 cm^-1 counted as 60): 392.7 J/(mol K)
Rotational constants (GHz): 7.091, 0.833, 0.789